**Acidities, calculated (gas phase, 298.15 K, machine-learned potential, ±2 kJ/mol)**

**CS(=O)CNC(=O)C(N)C(=O)O**

| ion formed | atom | deprotonation enthalpy (kJ/mol) |
| --- | --- | --- |
| CS(=O)CNC(=O)C(N)C(=O)[O-] | O | 1369.1 |
| CS(=O)C[N-]C(=O)C(N)C(=O)O | N | 1381.8 |
| CS(=O)CNC(=O)[C-](N)C(=O)O | C | 1393.8 |
| CS(=O)[CH-]NC(=O)C(N)C(=O)O | C | 1497.3 |
| [CH2-]S(=O)CNC(=O)C(N)C(=O)O | C | 1498.5 |

**CS(=O)CNC(=O)C(N)c1ccco1**

| ion formed | atom | deprotonation enthalpy (kJ/mol) |
| --- | --- | --- |
| CS(=O)C[N-]C(=O)C(N)c1ccco1 | N | 1428.4 |
| CS(=O)CNC(=O)[C-](N)c1ccco1 | C | 1455.2 |
| [CH2-]S(=O)CNC(=O)C(N)c1ccco1 | C | 1525.3 |
| CS(=O)[CH-]NC(=O)C(N)c1ccco1 | C | 1547.3 |